Conformers of C/N=C(/Br)Cc1ccc(C)cc1 (calculated, isolated molecules, atoms numbered as in the SMILES, hydrogens last, ±0.1 kcal/mol)

conformer,shape,relative energy (kcal/mol)
1,N2-C3-C5-C6 104°; C3-C5-C6-C7 -50°,0.00
2,N2-C3-C5-C6 97°; C3-C5-C6-C7 94°,0.03
3,N2-C3-C5-C6 73°; C3-C5-C6-C7 58°,0.34
4,N2-C3-C5-C6 79°; C3-C5-C6-C7 -131°,0.57